Computed positions (Å), displacements from the relaxed shape (Å), forces (eV/Å, ±0.009) and work on the way back, half of force times distance (eV), distorted molecules. Atoms in the order of the SMILES, hydrogens last

C=C[C@H](OC/C=C/C(=O)O)c1ccccc1:

atom x y z dx dy dz Fx Fy Fz work
C1 -1.674 1.091 2.301 0.000 0.000 0.000 0.006 -0.010 -0.029 0.000
C2 -0.612 0.344 2.010 0.000 0.000 0.000 -0.020 -0.025 -0.003 0.000
C3 -0.164 0.003 0.618 0.000 0.000 0.000 -0.645 -0.101 -0.059 0.000
O4 -1.093 0.551 -0.303 0.000 0.000 0.000 0.067 -0.002 0.086 0.000
C5 -0.582 0.631 -1.613 0.000 0.000 0.000 -0.023 0.001 -0.014 0.000
C6 0.257 1.846 -1.848 0.000 0.000 0.000 0.020 0.016 0.012 0.000
C7 0.441 2.819 -0.954 0.000 0.000 0.000 0.010 -0.016 -0.028 0.000
C8 1.287 3.978 -1.296 0.000 0.000 0.000 -0.027 -0.018 0.042 0.000
O9 1.852 4.162 -2.345 0.000 0.000 0.000 0.024 0.009 -0.039 0.000
O10 1.369 4.848 -0.267 0.000 0.000 0.000 -0.019 -0.027 -0.001 0.000
C11 -0.028 -1.496 0.443 0.000 0.000 0.000 6.400 2.527 0.164 0.000
C12 1.225 -2.094 0.368 0.000 0.000 0.000 1.502 0.604 0.028 0.000
C13 1.340 -3.476 0.235 0.000 0.000 0.000 0.150 -0.074 0.001 0.000
C14 0.198 -4.264 0.170 0.000 0.000 0.000 0.524 -1.558 -0.164 0.000
C15 -1.060 -3.667 0.240 0.000 0.000 0.000 1.876 -7.586 -0.780 0.000
C16 -0.881 -2.432 0.361 0.292 -0.141 -0.018 -13.286 7.485 0.930 2.476
H17 -2.293 1.507 1.520 0.000 0.000 0.000 0.003 -0.019 0.006 0.000
H18 -1.938 1.291 3.328 0.000 0.000 0.000 0.004 0.004 0.002 0.000
H19 0.000 -0.077 2.798 0.000 0.000 0.000 0.010 -0.004 0.014 0.000
H20 0.824 0.453 0.455 0.000 0.000 0.000 0.002 -0.145 -0.029 0.000
H21 -0.009 -0.268 -1.866 0.000 0.000 0.000 0.009 -0.010 -0.007 0.000
H22 -1.442 0.656 -2.285 0.000 0.000 0.000 0.006 -0.006 0.012 0.000
H23 0.735 1.936 -2.817 0.000 0.000 0.000 0.003 0.001 -0.003 0.000
H24 -0.015 2.791 0.024 0.000 0.000 0.000 -0.007 0.007 0.020 0.000
H25 1.934 5.568 -0.572 0.000 0.000 0.000 0.015 0.028 -0.005 0.000
H26 2.115 -1.479 0.410 0.000 0.000 0.000 0.207 -0.077 -0.012 0.000
H27 2.318 -3.932 0.177 0.000 0.000 0.000 -0.035 0.013 -0.001 0.000
H28 0.284 -5.335 0.064 0.000 0.000 0.000 0.187 -0.106 -0.013 0.000
H29 -1.950 -4.278 0.190 0.000 0.000 0.000 -0.102 0.557 0.053 0.000
H30 -2.145 -1.821 0.436 0.000 0.000 0.000 3.138 -1.469 -0.182 0.000

Sum of the work: 2.476 eV. Energy above the relaxed shape: 2.881 eV

N#CC[C@H](O)[C@@H](O)C[N+](=O)[O-]:

atom x y z dx dy dz Fx Fy Fz work
N1 2.118 -3.232 -1.444 -0.031 0.034 0.028 -1.575 3.175 -0.004 -0.078
C2 1.567 -2.176 -1.413 -0.033 0.074 -0.002 2.655 -5.238 -0.234 0.237
C3 0.849 -0.987 -1.215 -0.046 -0.003 0.005 0.869 1.768 -0.125 0.023
C4 0.855 -0.645 0.229 -0.005 0.004 -0.045 3.455 -0.700 3.339 0.085
O5 0.172 -1.606 0.992 0.008 0.024 -0.021 -0.769 0.008 0.367 0.007
C6 0.285 0.674 0.583 0.118 -0.005 0.031 -5.524 -1.131 -0.975 0.338
O7 0.805 1.611 -0.172 -0.043 -0.039 0.036 2.633 3.945 -1.900 0.168
C8 -1.315 0.622 0.110 -0.004 0.007 -0.105 1.487 -1.216 7.121 0.381
N9 -2.006 1.843 0.705 0.036 0.027 -0.026 2.979 -1.838 -1.629 -0.050
O10 -1.288 2.807 0.952 0.102 -0.019 -0.029 -0.915 0.640 0.411 0.059
O11 -3.166 1.685 0.857 0.082 -0.034 0.009 -2.521 1.055 0.823 0.118
H12 -0.139 -1.145 -1.552 -0.024 -0.052 0.061 -1.128 0.213 -0.565 0.009
H13 1.380 -0.179 -1.718 -0.021 0.012 0.049 -0.419 0.107 -0.405 0.005
H14 1.984 -0.558 0.689 0.095 -0.009 0.063 -2.159 -0.379 -1.576 0.150
H15 0.576 -2.474 0.972 -0.081 -0.020 -0.004 0.336 0.134 -0.251 0.014
H16 0.272 0.909 1.625 0.005 0.034 0.003 0.224 -0.328 0.887 0.004
H17 0.507 2.518 0.095 0.021 0.015 0.040 0.207 -1.530 -0.179 0.013
H18 -1.452 0.577 -0.866 0.028 -0.053 -0.006 -0.416 0.280 -4.448 0.000
H19 -1.841 -0.248 0.609 -0.043 0.000 -0.047 0.584 1.036 -0.656 -0.003

Sum of the work: 1.480 eV. Energy above the relaxed shape: 1.510 eV